Reaction thermochemistry, computed (gas phase, 298.15 K, ±1.5 to 3 kJ/mol)

reaction	ΔH (kJ/mol)	ΔG (kJ/mol)
C=CC(CC=O)=NC + water (O) ⇌ C=CC(=O)CC=O + methylamine (CN)	8.2	2.8
O=CCC(=O)CCO ⇌ C=CC(=O)CC=O + water (O)	41.9	-5.8
C=CC(=O)C(Cl)C=O + hydrogen chloride (Cl) ⇌ C=CC(=O)CC=O + chlorine (ClCl)	102.8	101.2
CC(O)C(=O)CC=O ⇌ C=CC(=O)CC=O + water (O)	52.0	4.6
acrolein (C=CC=O) + propanal (CCC=O) ⇌ C=CC(=O)CC=O + methane (C)	-24.5	-17.1
C=CC(O)(CC=O)OC ⇌ C=CC(=O)CC=O + methanol (CO)	39.0	-17.5
CC(Br)C(=O)CC=O ⇌ C=CC(=O)CC=O + hydrogen bromide (Br)	71.8	26.5
O=CCC(=O)CCCl ⇌ C=CC(=O)CC=O + hydrogen chloride (Cl)	57.0	12.7
ammonia (N) + O=C(O)c1cnns1 ⇌ NC(=O)c1cnns1 + water (O)	-5.1	-6.2
NC(=O)c1snnc1[N+](=O)[O-] + water (O) ⇌ NC(=O)c1cnns1 + nitric acid (O[N+](=O)[O-])	92.2	84.0
Cc1cnns1 + formamide (NC=O) ⇌ NC(=O)c1cnns1 + methane (C)	-19.9	-9.2
NC(=O)c1snnc1Cl + hydrogen chloride (Cl) ⇌ NC(=O)c1cnns1 + chlorine (ClCl)	114.2	111.0
CC(CCl)COS(=O)(=O)O ⇌ C=C(C)COS(=O)(=O)O + hydrogen chloride (Cl)	57.9	13.4
CC1(COS(=O)(=O)O)CC=CCC1 ⇌ C=C(C)COS(=O)(=O)O + 1,3-butadiene (C=CC=C)	166.6	103.5
CC(C)COS(=O)(=O)O ⇌ C=C(C)COS(=O)(=O)O + hydrogen ([H][H])	122.2	88.3
CC(C)(Cl)COS(=O)(=O)O ⇌ C=C(C)COS(=O)(=O)O + hydrogen chloride (Cl)	70.9	23.5
CC(CBr)COS(=O)(=O)O ⇌ C=C(C)COS(=O)(=O)O + hydrogen bromide (Br)	67.7	22.4
C=C(CCl)COS(=O)(=O)O + hydrogen chloride (Cl) ⇌ C=C(C)COS(=O)(=O)O + chlorine (ClCl)	111.4	109.8
isobutene (C=C(C)C) + COS(=O)(=O)O ⇌ C=C(C)COS(=O)(=O)O + methane (C)	-20.8	-10.4
CC(C)(Br)COS(=O)(=O)O ⇌ C=C(C)COS(=O)(=O)O + hydrogen bromide (Br)	76.7	32.0
O=C(OO)C([SiH3])Cl + hydrogen chloride (Cl) ⇌ O=C(C[SiH3])OO + chlorine (ClCl)	88.7	86.1
O=C(O)C[SiH3] + water (O) ⇌ O=C(C[SiH3])OO + hydrogen ([H][H])	323.1	333.0
peracetic acid (CC(=O)OO) + C[SiH3] ⇌ O=C(C[SiH3])OO + methane (C)	-4.1	2.3
O=C(O)C[SiH3] + dimethyl sulfoxide (CS(C)=O) ⇌ O=C(C[SiH3])OO + dimethyl sulfide (CSC)	195.5	194.6
CC[SiH3] + performic acid (O=COO) ⇌ O=C(C[SiH3])OO + methane (C)	-52.2	-44.9
1-propanol (CCCO) ⇌ CC=CO + hydrogen ([H][H])	104.1	66.1
CC(Br)C(O)Br ⇌ CC=CO + bromine (BrBr)	122.1	71.0
vinyl alcohol (C=CO) + ethane (CC) ⇌ CC=CO + methane (C)	-15.5	-15.8
CC1CC=CCC1O ⇌ CC=CO + 1,3-butadiene (C=CC=C)	161.2	96.2
OC=CCCl + hydrogen chloride (Cl) ⇌ CC=CO + chlorine (ClCl)	118.6	113.9
CC(Br)CO ⇌ CC=CO + hydrogen bromide (Br)	65.5	17.7
CCC(O)O ⇌ CC=CO + water (O)	65.6	16.1
CCC(O)Br ⇌ CC=CO + hydrogen bromide (Br)	71.8	24.7
CC1([N+](=O)[O-])CN1 + FCF ⇌ O=[N+]([O-])C1(C(F)F)CN1 + methane (C)	-2.2	5.2
NC1(C(F)F)CN1 + 2 water (O) ⇌ O=[N+]([O-])C1(C(F)F)CN1 + 3 hydrogen ([H][H])	471.8	458.4
O=[N+]([O-])C1(C(F)(F)Cl)CN1 + hydrogen chloride (Cl) ⇌ O=[N+]([O-])C1(C(F)F)CN1 + chlorine (ClCl)	110.2	105.9
O=[N+]([O-])C1(C(F)F)NC1Cl + hydrogen chloride (Cl) ⇌ O=[N+]([O-])C1(C(F)F)CN1 + chlorine (ClCl)	104.9	103.2
C#CC1COC(Cl)C1 + hydrogen chloride (Cl) ⇌ C#CC1CCOC1 + chlorine (ClCl)	146.0	143.5
acetylene (C#C) + CC1CCOC1 ⇌ C#CC1CCOC1 + methane (C)	-26.6	-26.1
C#CC1(Cl)CCOC1 + hydrogen chloride (Cl) ⇌ C#CC1CCOC1 + chlorine (ClCl)	117.6	114.4
C=CC1CCOC1 ⇌ C#CC1CCOC1 + hydrogen ([H][H])	170.6	134.7
CP(C)CC(S)Cl ⇌ CP(C)C=CS + hydrogen chloride (Cl)	46.2	0.8
CP(C)C(O)CS ⇌ CP(C)C=CS + water (O)	32.3	-14.8
CP(C)C(Br)C(S)Br ⇌ CP(C)C=CS + bromine (BrBr)	97.9	49.1
CP(C)CC(S)Br ⇌ CP(C)C=CS + hydrogen bromide (Br)	54.4	8.6
CP(C)CCS ⇌ CP(C)C=CS + hydrogen ([H][H])	110.9	75.4
CP(C=CS)CCl + hydrogen chloride (Cl) ⇌ CP(C)C=CS + chlorine (ClCl)	108.2	106.1
CP(C)C1CC=CCC1S ⇌ CP(C)C=CS + 1,3-butadiene (C=CC=C)	152.8	89.5
CP(C)C(Br)CS ⇌ CP(C)C=CS + hydrogen bromide (Br)	63.6	18.9